## Enthalpies of isomers (calculated, isolated molecules, 298.15 K)

### C5H10OSi (±0.17 kcal/mol)

| isomer | enthalpy above the lowest of these (kcal/mol) |
| --- | --- |
| CC(=O)C/C=C\[SiH3] | 1.3 |
| CC(=O)C/C=C/[SiH3] | 0.0 |

### C12H13ClF3NO3S (±0.9 kcal/mol)

| isomer | enthalpy above the lowest of these (kcal/mol) |
| --- | --- |
| O=S(=O)(Nc1cccc(Cl)c1CCOC(F)(F)F)C1CC1 | 0.0 |
| C=C(OC)[C@](Cl)(SC)[C@H](Oc1cccnc1)OC(F)(F)F | 19.6 |

### C9H16OS (±0.2 kcal/mol)

| isomer | enthalpy above the lowest of these (kcal/mol) |
| --- | --- |
| CC[C@H]1C[C@@H](SC)CCC1=O | 0.1 |
| CC[C@H]1C[C@H](SC)CCC1=O | 0.0 |

### C12H14N2O (±0.2 kcal/mol)

| isomer | enthalpy above the lowest of these (kcal/mol) |
| --- | --- |
| O/N=C/[C@H]1CC[C@@H]1/C=N\c1ccccc1 | 1.6 |
| O/N=C/[C@H]1CC[C@H]1/C=N/c1ccccc1 | 0.9 |
| O/N=C\[C@H]1CC[C@H]1/C=N/c1ccccc1 | 0.2 |
| O/N=C/[C@H]1CC[C@@H]1/C=N/c1ccccc1 | 0.0 |

### C6H11NO2 (±0.4 kcal/mol)

| isomer | enthalpy above the lowest of these (kcal/mol) |
| --- | --- |
| NC(=O)C1CCOCC1 | 3.7 |
| N[C@H](C(=O)O)C1CCC1 | 15.7 |
| O=C(O)CNC1CCC1 | 21.5 |
| C=C(C)[C@H](NC)C(=O)O | 16.7 |
| NC(=O)[C@H]1CCCCO1 | 0.0 |

### C6H10O (±0.17 kcal/mol)

| isomer | enthalpy above the lowest of these (kcal/mol) |
| --- | --- |
| CC/C(C)=C\C=O | 0.2 |
| CC/C(C)=C/C=O | 0.0 |

### C13H17F3N4O3S (±0.3 kcal/mol)

| isomer | enthalpy above the lowest of these (kcal/mol) |
| --- | --- |
| CS[C@H](C)Oc1cc(NC(=O)[C@@H]2CCNC2)nnc1OC(F)(F)F | 0.0 |
| CS[C@H](C)Oc1cc(NC(=O)[C@H]2CCNC2)nnc1OC(F)(F)F | 2.7 |

### C8H15BrSi (±0.5 kcal/mol)

| isomer | enthalpy above the lowest of these (kcal/mol) |
| --- | --- |
| C[Si](C)(C)/C=C(\Br)C1CC1 | 0.0 |
| C#CCC[C@H](Br)[Si](C)(C)C | 6.0 |
| C[Si](C)(C)[C@H]1C[C@@H]1/C=C\Br | 0.5 |